Isomers (computed, gas phase, 298.15 K)

**C12H10N2 (±0.6 kcal/mol)**

isomer	relative enthalpy (kcal/mol)
Cc1ccc(-c2ccc(C#N)cc2)[nH]1	0.0
N#Cc1ccc(Cc2ccccc2)[nH]1	4.6
C=Cc1cccnc1-c1ccncc1	15.8
C#CCc1ccc(-c2ccncc2)[nH]1	42.3
CC#CC/N=C/c1ccc(C#N)cc1	53.0

**C12H21NO2 (±0.2 kcal/mol)**

isomer	relative enthalpy (kcal/mol)
OCC[C@H]1[C@@H]2CCC[C@H]2CC[C@@H]1/C=N/O	0.0
OCC[C@H]1[C@H]2CCC[C@H]2CC[C@@H]1/C=N\O	0.9
OCC[C@H]1[C@H]2CCC[C@H]2CC[C@H]1/C=N/O	2.8
OCC[C@H]1[C@H]2CCC[C@@H]2CC[C@@H]1/C=N/O	5.8

**C4H8N2OS (±0.18 kcal/mol)**

isomer	relative enthalpy (kcal/mol)
CS[N@]1C[C@H]1C(N)=O	0.0
CS[N@]1C[C@@H]1C(N)=O	4.0

**C7H13NOS (±0.2 kcal/mol)**

isomer	relative enthalpy (kcal/mol)
C=C[C@H](S/C=C\O)N(C)C	0.0
C=C[C@H](S/C=C/O)N(C)C	7.1

**C16H18N4OSi (±0.9 kcal/mol)**

isomer	relative enthalpy (kcal/mol)
C[Si](C)(C)n1cnnc1C(=O)Nc1cccc2ccccc12	0.0
C[Si](C)(C)c1nccc2ccc(C(=O)Nc3ccn[nH]3)cc12	28.4

**C8H16 (±0.18 kcal/mol)**

isomer	relative enthalpy (kcal/mol)
CC[C@H]1CCC[C@@H]1C	0.0
CC[C@H]1CCC[C@H]1C	1.5

**C4H4Cl2 (±0.3 kcal/mol)**

isomer	relative enthalpy (kcal/mol)
C#C[C@H](Cl)CCl	0.0
ClCC#CCCl	0.9

**C7H11NO3S (±0.5 kcal/mol)**

isomer	relative enthalpy (kcal/mol)
CC(=O)CC(=O)SCNC(C)=O	0.0
CC(=O)O[C@H]1CCN(S)C(=O)C1	5.8
CC(C)c1nc(S(C)(=O)=O)co1	28.6
CS(=O)(=O)/C=C/[C@H]1C[C@@H]1C(N)=O	36.2
CS(=O)(=O)CC(=O)/N=C/C1CC1	46.8
C#CCC(=O)N(C)CS(C)(=O)=O	58.0